## Enthalpies of homolysis, computed (gas phase, 298.15 K, some bonds left out, from a machine-learned potential, ±0.5 kcal/mol)

### NC(=O)c1cccnc1O[N+](=O)[O-]

bond: radicals formed, enthalpy of homolysis (kcal/mol)
C-H: NC(=O)c1[c]ccnc1O[N+](=O)[O-] + [H], 115.0
C-H: NC(=O)c1c[c]cnc1O[N+](=O)[O-] + [H], 114.5
N-H: [NH]C(=O)c1cccnc1O[N+](=O)[O-] + [H], 113.8
C-H: NC(=O)c1cc[c]nc1O[N+](=O)[O-] + [H], 109.1
C-C: N[C]=O + O=[N+]([O-])Oc1[c]cccn1, 102.7
C-N: [NH2] + O=[C]c1cccnc1O[N+](=O)[O-], 101.9
C-O: NC(=O)c1[c]nccc1 + [O][N+](=O)[O-], 89.2
N-O: NC(=O)c1cccnc1[O] + O=[N+][O-], 17.4

### NC(=O)c1cccnc1[N+](=O)[O-]

C-H: NC(=O)c1[c]ccnc1[N+](=O)[O-] + [H], 115.1
C-H: NC(=O)c1c[c]cnc1[N+](=O)[O-] + [H], 114.6
N-H: [NH]C(=O)c1cccnc1[N+](=O)[O-] + [H], 112.5
C-H: NC(=O)c1cc[c]nc1[N+](=O)[O-] + [H], 109.7
C-C: N[C]=O + O=[N+]([O-])c1[c]cccn1, 99.3
C-N: NC(=O)c1[c]nccc1 + O=[N+][O-], 60.2

### NC(=O)c1ncccc1C(=O)O

N-H: [NH]C(=O)c1ncccc1C(=O)O + [H], 118.7
C-H: NC(=O)c1ncc[c]c1C(=O)O + [H], 114.8
C-H: NC(=O)c1nc[c]cc1C(=O)O + [H], 114.1
O-H: NC(=O)c1ncccc1C([O])=O + [H], 113.4
C-O: NC(=O)c1ncccc1[C]=O + [OH], 109.1
C-H: NC(=O)c1n[c]ccc1C(=O)O + [H], 108.4
C-C: NC(=O)c1[c]cccn1 + O=[C]O, 105.7
C-N: [NH2] + O=[C]c1ncccc1C(=O)O, 101.6
C-C: N[C]=O + O=C(O)c1[c]nccc1, 97.9

### NC(=O)c1ncccc1O

C-O: NC(=O)c1[c]cccn1 + [OH], 121.6
N-H: [NH]C(=O)c1ncccc1O + [H], 117.9
C-H: NC(=O)c1ncc[c]c1O + [H], 114.7
C-H: NC(=O)c1nc[c]cc1O + [H], 113.1
C-H: NC(=O)c1n[c]ccc1O + [H], 109.0
C-N: [NH2] + O=[C]c1ncccc1O, 108.6
C-C: N[C]=O + Oc1[c]nccc1, 106.7
O-H: NC(=O)c1ncccc1[O] + [H], 104.7

### NCc1cccnc1

C-H: NCc1c[c]cnc1 + [H], 112.8
C-H: NCc1[c]ccnc1 + [H], 112.0
C-H: NCc1cc[c]nc1 + [H], 107.3
C-H: NCc1[c]nccc1 + [H], 106.7
N-H: [NH]Cc1cccnc1 + [H], 100.2
C-C: [CH2]N + [c]1cccnc1, 95.9
C-H: N[CH]c1cccnc1 + [H], 80.1
C-N: [NH2] + [CH2]c1cccnc1, 73.5

### NCc1cccnc1-c1ccccc1

C-H: NCc1c[c]cnc1-c1ccccc1 + [H], 113.3
C-H: NCc1cccnc1-c1cc[c]cc1 + [H], 112.6
C-H: NCc1cccnc1-c1c[c]ccc1 + [H], 112.4
C-H: NCc1[c]ccnc1-c1ccccc1 + [H], 111.5
C-C: NCc1[c]nccc1 + [c]1ccccc1, 111.4
C-H: NCc1cccnc1-c1[c]cccc1 + [H], 111.0
C-H: NCc1cc[c]nc1-c1ccccc1 + [H], 106.8
N-H: [NH]Cc1cccnc1-c1ccccc1 + [H], 100.5
C-C: [CH2]N + [c]1cccnc1-c1ccccc1, 92.3
C-H: N[CH]c1cccnc1-c1ccccc1 + [H], 80.0
C-N: [NH2] + [CH2]c1cccnc1-c1ccccc1, 73.3